Computed effects of one substituent (gas phase, 298.15 K, ±2 kJ/mol):

Bond dissociation enthalpy

substituent: molecule; product; bond dissociation enthalpy (kJ/mol)
methoxy: COc1cccc(NCSC)c1; COc1cccc([NH])c1 + [CH2]SC; 273
ethyl: CCc1cccc(NCSC)c1; CCc1cccc([NH])c1 + [CH2]SC; 274
cyclopropyl: CSCNc1cccc(C2CC2)c1; [CH2]SC + [NH]c1cccc(C2CC2)c1; 274
isopropyl: CSCNc1cccc(C(C)C)c1; [CH2]SC + CC(C)c1cccc([NH])c1; 274
methylthio: CSCNc1cccc(SC)c1; [CH2]SC + CSc1cccc([NH])c1; 275
aminomethyl: CSCNc1cccc(CN)c1; [CH2]SC + [NH]c1cccc(CN)c1; 275
methyl: CSCNc1cccc(C)c1; [CH2]SC + Cc1cccc([NH])c1; 275
tert-butyl: CSCNc1cccc(C(C)(C)C)c1; [CH2]SC + CC(C)(C)c1cccc([NH])c1; 275
H: CSCNc1ccccc1; [CH2]SC + [NH]c1ccccc1; 276
vinyl: C=Cc1cccc(NCSC)c1; C=Cc1cccc([NH])c1 + [CH2]SC; 276
hydroxy: CSCNc1cccc(O)c1; [CH2]SC + [NH]c1cccc(O)c1; 276
amino: CSCNc1cccc(N)c1; [CH2]SC + [NH]c1cccc(N)c1; 276
dimethylamino: CSCNc1cccc(N(C)C)c1; [CH2]SC + CN(C)c1cccc([NH])c1; 276
mercapto: CSCNc1cccc(S)c1; [CH2]SC + [NH]c1cccc(S)c1; 277
hydroxymethyl: CSCNc1cccc(CO)c1; [CH2]SC + [NH]c1cccc(CO)c1; 277
phenyl: CSCNc1cccc(-c2ccccc2)c1; [CH2]SC + [NH]c1cccc(-c2ccccc2)c1; 277
acetamido: CSCNc1cccc(NC(C)=O)c1; [CH2]SC + CC(=O)Nc1cccc([NH])c1; 278
chloro: CSCNc1cccc(Cl)c1; [CH2]SC + [NH]c1cccc(Cl)c1; 279
ethynyl: C#Cc1cccc(NCSC)c1; C#Cc1cccc([NH])c1 + [CH2]SC; 279
fluoro: CSCNc1cccc(F)c1; [CH2]SC + [NH]c1cccc(F)c1; 279
methoxycarbonyl: COC(=O)c1cccc(NCSC)c1; COC(=O)c1cccc([NH])c1 + [CH2]SC; 280
bromo: CSCNc1cccc(Br)c1; [CH2]SC + [NH]c1cccc(Br)c1; 280
acetyl: CSCNc1cccc(C(C)=O)c1; [CH2]SC + CC(=O)c1cccc([NH])c1; 280
carbamoyl: CSCNc1cccc(C(N)=O)c1; [CH2]SC + [NH]c1cccc(C(N)=O)c1; 280
benzyl: CSCNc1cccc(Cc2ccccc2)c1; [CH2]SC + [NH]c1cccc(Cc2ccccc2)c1; 281
trifluoromethyl: CSCNc1cccc(C(F)(F)F)c1; [CH2]SC + [NH]c1cccc(C(F)(F)F)c1; 281
acetoxy: CSCNc1cccc(OC(C)=O)c1; [CH2]SC + CC(=O)Oc1cccc([NH])c1; 281
carboxy: CSCNc1cccc(C(=O)O)c1; [CH2]SC + [NH]c1cccc(C(=O)O)c1; 282
formyl: CSCNc1cccc(C=O)c1; [CH2]SC + [NH]c1cccc(C=O)c1; 282
cyano: CSCNc1cccc(C#N)c1; [CH2]SC + N#Cc1cccc([NH])c1; 285
nitro: CSCNc1cccc([N+](=O)[O-])c1; [CH2]SC + [NH]c1cccc([N+](=O)[O-])c1; 286
methylsulfonyl: CSCNc1cccc(S(C)(=O)=O)c1; [CH2]SC + CS(=O)(=O)c1cccc([NH])c1; 286

Deprotonation enthalpy

substituent: molecule; product; deprotonation enthalpy (kJ/mol)
carboxy: [N-]=[N+]=CCC(=O)OCC(=O)O; [N-]=[N+]=C[CH-]C(=O)OCC(=O)O; 1411
bromo: [N-]=[N+]=CCC(=O)OCBr; [N-]=[N+]=C[CH-]C(=O)OCBr; 1437
acetyl: CC(=O)COC(=O)CC=[N+]=[N-]; CC(=O)COC(=O)[CH-]C=[N+]=[N-]; 1453
acetoxy: CC(=O)OCOC(=O)CC=[N+]=[N-]; CC(=O)OCOC(=O)[CH-]C=[N+]=[N-]; 1457
phenyl: [N-]=[N+]=CCC(=O)OCc1ccccc1; [N-]=[N+]=C[CH-]C(=O)OCc1ccccc1; 1476
cyclopropyl: [N-]=[N+]=CCC(=O)OCC1CC1; [N-]=[N+]=C[CH-]C(=O)OCC1CC1; 1486
H: COC(=O)CC=[N+]=[N-]; COC(=O)[CH-]C=[N+]=[N-]; 1491